# Calculated heats of reaction (isolated molecules, 298.15 K, ±0.8 kcal/mol)

reaction: type | reaction enthalpy (kcal/mol)
CC(C)c1ccc(C(=O)O)nn1 + ClCl -> CC(C)c1cc(Cl)c(C(=O)O)nn1 + Cl: chlorination of the aromatic ring | -23.6
CC(C)c1ccc(C(=O)O)nn1 -> CC(C)c1cccnn1 + O=C=O: loss of carbon dioxide | -3.2
CC(C)c1ccc(C(C)(C)C)nn1 + ClCl -> CC(C)(C)c1ccc(C(C)(C)Cl)nn1 + Cl: chlorination of a saturated carbon | -31.3
CC(C)c1ccc(C(C)(C)C)nn1 + ClCl -> CC(C)c1cc(Cl)c(C(C)(C)C)nn1 + Cl: chlorination of the aromatic ring | -25.6